Calculated electron affinities of radicals (isolated molecules, 298.15 K, from a machine-learned potential, ±0.5 kcal/mol)

radical	anion	electron affinity (kcal/mol)
CCc1cc([O])ncn1	CCc1cc([O-])ncn1	78.7
CCC1=C(C)[N]C=C1	CCc1cc[n-]c1C	44.3
CCc1ccoc1C[NH]	CCc1ccoc1C[NH-]	23.6
CCc1cnn(C[O])c1	CCc1cnn(C[O-])c1	63.0